# Calculated electron affinities of radicals (gas phase, 298.15 K, machine-learned potential, ±1.8 kJ/mol)

radical: anion; electron affinity (kJ/mol)
- [C]#CCC(F)(F)F: [C-]#CCC(F)(F)F; 321